## Calculated conformers (isolated molecules, atoms numbered as in the SMILES, hydrogens last, ±0.1 kcal/mol)

### O=C(CC1CCC1)OC(=O)CC1CCC1

| conformer | shape | energy above the lowest (kcal/mol) |
| --- | --- | --- |
| 1 | O1-C2-C3-C4 2°; C2-C3-C4-C5 -173°; O1-C2-O8-C9 -103°; C2-O8-C9-O10 -1°; O8-C9-C11-C12 174° | 0.00 |
| 2 | O1-C2-C3-C4 -6°; C2-C3-C4-C5 -170°; O1-C2-O8-C9 -1°; C2-O8-C9-O10 108°; O8-C9-C11-C12 174° | 0.57 |
| 3 | O1-C2-C3-C4 112°; C2-C3-C4-C5 -63°; O1-C2-O8-C9 -11°; C2-O8-C9-O10 133°; O8-C9-C11-C12 126° | 0.70 |
| 4 | O1-C2-C3-C4 11°; C2-C3-C4-C5 173°; O1-C2-O8-C9 126°; C2-O8-C9-O10 -8°; O8-C9-C11-C12 174° | 0.91 |
| 5 | O1-C2-C3-C4 -19°; C2-C3-C4-C5 -171°; O1-C2-O8-C9 -148°; C2-O8-C9-O10 9°; O8-C9-C11-C12 173° | 0.92 |

### O=C(Nc1nccc2c1CCC2)c1ccc2c(c1)OCCC2

| conformer | shape | energy above the lowest (kcal/mol) |
| --- | --- | --- |
| 1 | O1-C2-N3-C4 -4°; C2-N3-C4-N5 -135°; O1-C2-C13-C14 21° | 0.00 |
| 2 | O1-C2-N3-C4 -5°; C2-N3-C4-N5 -135°; O1-C2-C13-C14 20° | 0.03 |
| 3 | O1-C2-N3-C4 6°; C2-N3-C4-N5 134°; O1-C2-C13-C14 158° | 0.15 |
| 4 | O1-C2-N3-C4 -5°; C2-N3-C4-N5 -135°; O1-C2-C13-C14 -159° | 0.16 |
| 5 | O1-C2-N3-C4 7°; C2-N3-C4-N5 131°; O1-C2-C13-C14 -20° | 0.80 |

### CC[C@@H](N[SiH3])C(=O)O

| conformer | shape | energy above the lowest (kcal/mol) |
| --- | --- | --- |
| 1 | C1-C2-C3-N4 65°; C2-C3-N4-Si5 -141°; C2-C3-C6-O7 -100°; C3-C6-O8-H19 -177° | 0.00 |
| 2 | C1-C2-C3-N4 -64°; C2-C3-N4-Si5 112°; C2-C3-C6-O7 -118°; C3-C6-O8-H19 -179° | 0.06 |
| 3 | C1-C2-C3-N4 64°; C2-C3-N4-Si5 -114°; C2-C3-C6-O7 50°; C3-C6-O8-H19 0° | 0.96 |
| 4 | C1-C2-C3-N4 -180°; C2-C3-N4-Si5 -155°; C2-C3-C6-O7 115°; C3-C6-O8-H19 -179° | 1.06 |
| 5 | C1-C2-C3-N4 -180°; C2-C3-N4-Si5 -92°; C2-C3-C6-O7 108°; C3-C6-O8-H19 -180° | 1.47 |